Enthalpies of homolysis (computed, gas phase, 298.15 K, ±2 kJ/mol)

**C=CC(=N)CCCl**

bond: radicals formed | enthalpy of homolysis (kJ/mol)
C-H: [CH]=CC(=N)CCCl + [H] | 467
C-H: C=[C]C(=N)CCCl + [H] | 443
C-C: [CH]=C + N=[C]CCCl | 429
C-H: C=CC(=N)C[CH]Cl + [H] | 412
N-H: C=CC(=[N])CCCl + [H] | 386
C-H: C=CC(=N)[CH]CCl + [H] | 385
C-C: C=C[C]=N + [CH2]CCl | 370
C-Cl: [CH2]CC(=N)C=C + [Cl] | 358
C-C: [CH2]C(=N)C=C + [CH2]Cl | 339

**O=C(O)c1cc(NO)no1**

C-H: O=C(O)c1[c]c(NO)no1 + [H] | 515
O-H: [O]C(=O)c1cc(NO)no1 + [H] | 467
C-O: O=[C]c1cc(NO)no1 + [OH] | 459
C-C: O=[C]O + ONc1c[c]on1 | 453
C-N: O=C(O)c1c[c]no1 + [NH]O | 375
N-H: O=C(O)c1cc([N]O)no1 + [H] | 335
O-H: [O]Nc1cc(C(=O)O)on1 + [H] | 315
N-O: [NH]c1cc(C(=O)O)on1 + [OH] | 222

**O=NOCCCc1ccccc1**

C-H: O=NOCCCc1cc[c]cc1 + [H] | 472
C-H: O=NOCCCc1c[c]ccc1 + [H] | 471
C-H: O=NOCCCc1[c]cccc1 + [H] | 470
C-C: [CH2]CCON=O + [c]1ccccc1 | 433
C-H: O=NOC[CH]Cc1ccccc1 + [H] | 419
C-H: O=NO[CH]CCc1ccccc1 + [H] | 405
C-C: [CH2]ON=O + [CH2]Cc1ccccc1 | 373
C-H: O=NOCC[CH]c1ccccc1 + [H] | 371
C-C: [CH2]CON=O + [CH2]c1ccccc1 | 331
C-O: [O]N=O + [CH2]CCc1ccccc1 | 255
N-O: [N]=O + [O]CCCc1ccccc1 | 175

**CCc1cc(C(N)=O)no1**

C-H: CCc1[c]c(C(N)=O)no1 + [H] | 514
N-H: CCc1cc(C([NH])=O)no1 + [H] | 486
C-C: [CH2]C + NC(=O)c1c[c]on1 | 471
C-C: CCc1c[c]no1 + N[C]=O | 444
C-N: CCc1cc([C]=O)no1 + [NH2] | 433
C-H: [CH2]Cc1cc(C(N)=O)no1 + [H] | 429
C-H: C[CH]c1cc(C(N)=O)no1 + [H] | 364
C-C: [CH3] + [CH2]c1cc(C(N)=O)no1 | 326

**CC(=O)c1nnco1**

C-H: CC(=O)c1nn[c]o1 + [H] | 509
C-C: C[C]=O + [c]1nnco1 | 437
C-H: [CH2]C(=O)c1nnco1 + [H] | 401
C-C: [CH3] + O=[C]c1nnco1 | 378